Bond strengths of CSCNS(=O)(=O)CCc1ccccc1, computed (isolated molecules, 298.15 K, from a machine-learned potential, ±3 kJ/mol)

bond: radicals formed | bond dissociation enthalpy (kJ/mol)
C-S: C[S] + [CH2]NS(=O)(=O)CCc1ccccc1 | 280
C-S: [CH3] (methyl radical) + O=S(=O)(CCc1ccccc1)NC[S] | 308
N-S: CSC[NH] + O=[S](=O)CCc1ccccc1 | 310
C-S: CSCN[S](=O)=O + [CH2]Cc1ccccc1 | 318
C-C: [CH2]S(=O)(=O)NCSC + [CH2]c1ccccc1 (benzyl radical) | 336
C-N: [CH2]SC + [NH]S(=O)(=O)CCc1ccccc1 | 341
C-H: CSCNS(=O)(=O)C[CH]c1ccccc1 + [H] (hydrogen atom) | 370
C-H: CS[CH]NS(=O)(=O)CCc1ccccc1 + [H] (hydrogen atom) | 382
C-H: [CH2]SCNS(=O)(=O)CCc1ccccc1 + [H] (hydrogen atom) | 398
C-H: CSCNS(=O)(=O)[CH]Cc1ccccc1 + [H] (hydrogen atom) | 418
N-H: CSC[N]S(=O)(=O)CCc1ccccc1 + [H] (hydrogen atom) | 421
C-C: [CH2]CS(=O)(=O)NCSC + [c]1ccccc1 (phenyl radical) | 431
C-H: CSCNS(=O)(=O)CCc1c[c]ccc1 + [H] (hydrogen atom) | 464
C-H: CSCNS(=O)(=O)CCc1[c]cccc1 + [H] (hydrogen atom) | 471
C-H: CSCNS(=O)(=O)CCc1cc[c]cc1 + [H] (hydrogen atom) | 473